A distorted molecule, calculated positions (Å), relaxed positions (Å), forces (eV/Å, ±0.009) and work on the way back, half of force times distance (eV). Atoms in the order of the SMILES, hydrogens last

# N#Cc1ccc(CC(=O)C(=O)CBr)cc1

atom x y z x0 y0 z0 Fx Fy Fz work
N1 -0.12 -5.14 -0.75 -0.08 -5.16 -0.73 0.55 2.60 -0.11 -0.02
C2 0.12 -3.98 -0.76 0.13 -4.03 -0.70 -0.77 -3.71 0.10 0.09
C3 0.40 -2.60 -0.72 0.39 -2.62 -0.67 2.20 -1.18 2.62 0.07
C4 -0.26 -1.77 -1.52 -0.30 -1.76 -1.53 -1.60 2.93 -1.50 0.05
C5 -0.06 -0.37 -1.48 -0.05 -0.40 -1.49 0.16 -0.41 0.53 0.00
C6 0.85 0.19 -0.55 0.90 0.12 -0.60 1.19 -0.52 -1.04 0.07
C7 1.17 1.69 -0.53 1.13 1.61 -0.50 -2.89 -2.00 1.55 0.16
C8 0.33 2.14 0.71 0.31 2.13 0.66 -5.69 -4.18 -15.25 0.46
O9 0.79 2.44 1.63 0.77 2.52 1.71 6.22 4.62 14.65 0.71
C10 -1.21 2.15 0.45 -1.21 2.17 0.45 -1.72 0.97 -1.83 0.01
O11 -1.70 2.32 -0.69 -1.67 2.35 -0.66 1.55 -0.61 3.17 0.06
C12 -2.05 2.04 1.72 -2.06 2.01 1.68 -0.90 -0.90 -2.60 0.07
Br13 -1.90 0.16 2.12 -1.93 0.14 2.17 0.01 -0.46 0.30 0.01
C14 1.61 -0.68 0.25 1.58 -0.74 0.25 -0.58 -2.92 0.91 0.10
C15 1.34 -2.16 0.22 1.34 -2.10 0.22 0.31 4.25 -0.86 0.13
H16 -1.04 -2.19 -2.13 -1.03 -2.16 -2.21 -0.10 0.12 -0.50 0.02
H17 -0.61 0.29 -2.14 -0.59 0.27 -2.14 0.01 -0.14 0.10 0.00
H18 2.17 1.85 -0.28 2.17 1.84 -0.30 1.81 0.47 0.10 0.00
H19 0.79 2.16 -1.39 0.80 2.11 -1.42 -0.10 0.58 -1.09 0.00
H20 -3.11 2.22 1.47 -3.10 2.23 1.46 0.57 0.17 0.37 0.00
H21 -1.66 2.57 2.53 -1.67 2.58 2.52 0.48 0.89 1.19 0.00
H22 2.35 -0.33 1.02 2.30 -0.34 0.95 -0.73 -0.14 -0.95 0.05
H23 1.91 -2.79 0.86 1.87 -2.78 0.88 0.04 -0.41 0.16 0.00

Sum of the work: 2.05 eV. Energy above the relaxed shape: 1.88 eV